Enthalpies of homolysis of CS(=O)(=O)C1CCSC(Cl)O1, computed (gas phase, 298.15 K, some bonds left out, ±2 kJ/mol):

bond: radicals formed; enthalpy of homolysis (kJ/mol)
C-S: [CH3] (methyl radical) + O=[S](=O)C1CCSC(Cl)O1; 308
C-Cl: CS(=O)(=O)C1CCS[CH]O1 + [Cl] (chlorine atom); 326
C-H: [CH2]S(=O)(=O)C1CCSC(Cl)O1 + [H] (hydrogen atom); 439
C-H: CS(=O)(=O)C1[CH]CSC(Cl)O1 + [H] (hydrogen atom); 422
C-H: CS(=O)(=O)C1C[CH]SC(Cl)O1 + [H] (hydrogen atom); 407
C-H: CS(=O)(=O)C1CCS[C](Cl)O1 + [H] (hydrogen atom); 392